Enthalpies of isomers (computed, gas phase, 298.15 K):

**C8H11Br (±0.008 eV)**

isomer: enthalpy above the lowest of these (eV)
C=C[C@@H]1C=CCC[C@@H]1Br: 0.029
C=C[C@@H]1C=CCC[C@H]1Br: 0.000

**C10H7F3OS (±0.03 eV)**

CSc1ccc2cc(C(F)(F)F)oc2c1: 0.136
CSc1cc2ccc(C(F)(F)F)cc2o1: 0.000

**C13H18N2O2S2 (±0.013 eV)**

O=S(=O)(c1ccncn1)[C@@H]1CCCC[C@H]2CCS[C@H]21: 0.099
O=S(=O)(c1ccncn1)[C@@H]1CCCC[C@@H]2CCS[C@@H]21: 0.092
O=S(=O)(c1ccncn1)[C@@H]1CCCC[C@H]2CCS[C@@H]21: 0.088
O=S(=O)(c1ccncn1)[C@@H]1CCCC[C@@H]2CCS[C@H]21: 0.000

**C15H21N5O (±0.013 eV)**

CN(C)[C@@H]1CCC[C@H]([C@H](O)c2cnnc3cncnc23)C1: 0.027
CN(C)[C@@H]1CCC[C@H]([C@@H](O)c2cnnc3cncnc23)C1: 0.012
CN(C)[C@@H]1CCC[C@@H]([C@@H](O)c2cnnc3cncnc23)C1: 0.000

**C6H7ClS (±0.016 eV)**

S/C=C/C=C/C=C\Cl: 1.330
C[C@@H](Cl)c1cccs1: 0.000

**C11H17NO2 (±0.03 eV)**

C[C@@H](Oc1cccnc1)OC(C)(C)C: 0.929
CC(C)(C)[C@@H]1C(=O)NC(=O)[C@H]1C1CC1: 0.069
CC(C)[C@@H]1C(=O)NC(=O)[C@H]1C1CCC1: 0.000